Computed reaction thermochemistry (gas phase, 298.15 K, machine-learned potential, ±0.02 eV):

| reaction | type | ΔH (eV) | ΔG (eV) |
| --- | --- | --- | --- |
| FC(F)CO[SiH2]S + C → CC(F)F + CO[SiH2]S | exchange of groups with methane | 0.087 | -0.026 |
| FC(F)CO[SiH2]S + ClCl → FC(F)(Cl)CO[SiH2]S + Cl | chlorination of a saturated carbon | -1.274 | -1.234 |
| FC(F)CO[SiH2]S + ClCl → FC(F)C(Cl)O[SiH2]S + Cl | chlorination of a saturated carbon | -1.229 | -1.193 |
| FC(F)CO[SiH2]S + C → CCO[SiH2]S + FCF | exchange of groups with methane | 0.271 | 0.184 |
| CC(N=O)P(C)C + ClCl → CP(C)C(CCl)N=O + Cl | chlorination of a saturated carbon | -1.145 | -1.121 |
| CC(N=O)P(C)C + ClCl → CP(C)C(C)(Cl)N=O + Cl | chlorination of a saturated carbon | -1.244 | -1.206 |
| CC(N=O)P(C)C + C → CC + CP(C)CN=O | exchange of groups with methane | 0.206 | 0.163 |
| COC(C)(O)SC → C=C(OC)SC + O | loss of water | 0.698 | 0.202 |
| COC(C)(O)SC + C → CC + COC(O)SC | exchange of groups with methane | 0.324 | 0.261 |
| COC(C)(O)SC + ClCl → CSC(C)(O)OCCl + Cl | chlorination of a saturated carbon | -1.314 | -1.286 |
| COC(C)(O)SC + ClCl → COC(C)(O)SCCl + Cl | chlorination of a saturated carbon | -1.183 | -1.145 |
| C#CCCC(=N)N + ClCl → C#CCC(Cl)C(=N)N + Cl | chlorination of a saturated carbon | -1.226 | -1.208 |
| C#CCCC(=N)N + C → C#CCC + CC(=N)N | exchange of groups with methane | 0.092 | -0.019 |
| C#CCCC(=N)N + [H][H] → C=CCCC(=N)N | hydrogenation of the C#C bond to C=C | -1.722 | -1.339 |
| C#CCCC(=N)N + C → C#CC + CCC(=N)N | exchange of groups with methane | 0.106 | 0.029 |